**Isomers, computed (gas phase, 298.15 K)**

C12H14O3S (±0.7 kcal/mol):

isomer: enthalpy above the lowest of these (kcal/mol)
CS(=O)(=O)c1cccc(C(=O)CC2CC2)c1: 24.4
CS(=O)(=O)CC(=O)c1cccc(C2CC2)c1: 21.8
C[S@@](=O)C(=O)CCC(=O)Cc1ccccc1: 15.7
CC(=O)C/C=C\c1cccc(S(C)(=O)=O)c1: 13.6
CC(=O)Cc1cccc(/C=C/S(C)(=O)=O)c1: 13.6
CC(C)c1ccc2cc(S(C)(=O)=O)oc2c1: 10.9
CC(=O)c1cccc(/C=C/CS(C)(=O)=O)c1: 9.4
COc1ccc(C(=O)CCC(=O)SC)cc1: 0.0

C11H18F2OS2 (±0.3 kcal/mol):

CCO[C@@]12CCC[C@H]1S[C@@H](C(F)F)CSC2: 2.4
CCO[C@@]12CCC[C@H]1S[C@H](C(F)F)CSC2: 2.2
CCO[C@@]12CCC[C@@H]1S[C@H](C(F)F)CSC2: 0.9
CCO[C@@]12CCC[C@@H]1S[C@@H](C(F)F)CSC2: 0.0

C13H13ClN2 (±0.3 kcal/mol):

C=C[C@@H](N/C=C\CC#N)c1ccc(Cl)cc1: 1.1
C=C[C@@H](N/C=C/CC#N)c1ccc(Cl)cc1: 0.0

C5H5F4NO2 (±0.2 kcal/mol):

O=C(CC(F)F)O/N=C\C(F)F: 2.6
O=C(CC(F)F)O/N=C/C(F)F: 0.0

C6H6N2O3 (±0.2 kcal/mol):

CC#C[C@@H]1C(=O)N[C@H]1[N+](=O)[O-]: 0.2
CC#C[C@@H]1C(=O)N[C@@H]1[N+](=O)[O-]: 0.0

C6H12O2Si (±0.19 kcal/mol):

CC[C@@H](O)/C=C\C(=O)[SiH3]: 1.5
CC[C@@H](O)/C=C/C(=O)[SiH3]: 0.0

C11H13N5O6S2 (±0.3 kcal/mol):

NCOC(=O)c1nc(O[C@@H]2CC[C@@H](S(N)(=O)=O)S2)nc2ncoc12: 1.8
NCOC(=O)c1nc(O[C@@H]2CC[C@H](S(N)(=O)=O)S2)nc2ncoc12: 0.0

C4H6FNO (±0.17 kcal/mol):

CC(=O)[C@@H]1C[N@]1F: 1.6
CC(=O)[C@@H]1C[N@@]1F: 0.0